Calculated forces (eV/Å, ±0.009) and positions (Å), a distorted molecule. Atoms in the order of the SMILES, hydrogens last

N#CCC(=O)C(=O)CO

Energy above the relaxed shape: 6.182 eV

N1: force (2.836, 6.815, 3.329); at (0.737, 3.193, 2.371)
C2: force (-3.943, -7.127, -1.641); at (0.401, 2.287, 1.850)
C3: force (0.192, 1.265, 4.468); at (-0.290, 1.001, 1.514)
C4: force (-2.081, -7.067, -3.644); at (0.174, 0.774, 0.255)
O5: force (3.771, 3.493, -2.911); at (0.946, 1.299, -0.407)
C6: force (3.563, 3.535, -5.210); at (-0.380, -0.645, -0.340)
O7: force (-3.454, -3.770, 2.963); at (-1.112, -1.307, 0.229)
C8: force (8.153, -17.603, 16.058); at (0.181, -1.071, -1.985)
O9: force (-3.057, 0.560, 3.542); at (-0.177, -2.452, -2.233)
H10: force (-1.499, 2.126, -0.957); at (0.134, 0.085, 2.157)
H11: force (0.828, -0.256, 0.992); at (-1.399, 1.102, 1.408)
H12: force (-5.042, 14.711, -10.498); at (-0.060, -0.380, -2.387)
H13: force (-2.784, 1.370, -2.370); at (1.362, -1.230, -1.485)
H14: force (2.517, 1.948, -4.121); at (-0.794, -2.822, -1.262)